Electron affinities of radicals (calculated, isolated molecules, 298.15 K, ±0.4 kcal/mol):

{"radical": "[O]c1cc(Cc2ccccc2)no1", "anion": "[O-]c1cc(Cc2ccccc2)no1", "electron_affinity_kcal_per_mol": 63.5}
{"radical": "[O]c1cc(O)on1", "anion": "[O-]c1cc(O)on1", "electron_affinity_kcal_per_mol": 62.9}
{"radical": "[O]c1cc(O)no1", "anion": "[O-]c1cc(O)no1", "electron_affinity_kcal_per_mol": 64.3}
{"radical": "[O]c1ccon1", "anion": "[O-]c1ccon1", "electron_affinity_kcal_per_mol": 62.6}
{"radical": "[S]c1cc(Cc2ccccc2)no1", "anion": "[S-]c1cc(Cc2ccccc2)no1", "electron_affinity_kcal_per_mol": 66.1}